Effects of one substituent, computed (gas phase, 298.15 K, machine-learned potential, ±0.6 kcal/mol)

**Bond dissociation enthalpy**

| substituent | molecule | product | bond dissociation enthalpy (kcal/mol) |
| --- | --- | --- | --- |
| hydroxy | CC(=O)Nc1cccc2ccc(O)cc12 | CC(=O)Nc1cccc2[c]cc(O)cc12 + [H] | 113.6 |
| methoxycarbonyl | COC(=O)c1ccc2cccc(NC(C)=O)c2c1 | COC(=O)c1c[c]c2cccc(NC(C)=O)c2c1 + [H] | 113.3 |
| mercapto | CC(=O)Nc1cccc2ccc(S)cc12 | CC(=O)Nc1cccc2[c]cc(S)cc12 + [H] | 113.1 |
| acetyl | CC(=O)Nc1cccc2ccc(C(C)=O)cc12 | CC(=O)Nc1cccc2[c]cc(C(C)=O)cc12 + [H] | 113.2 |
| tert-butyl | CC(=O)Nc1cccc2ccc(C(C)(C)C)cc12 | CC(=O)Nc1cccc2[c]cc(C(C)(C)C)cc12 + [H] | 112.8 |
| ethynyl | C#Cc1ccc2cccc(NC(C)=O)c2c1 | C#Cc1c[c]c2cccc(NC(C)=O)c2c1 + [H] | 113.3 |
| amino | CC(=O)Nc1cccc2ccc(N)cc12 | CC(=O)Nc1cccc2[c]cc(N)cc12 + [H] | 113.1 |
| acetoxy | CC(=O)Nc1cccc2ccc(OC(C)=O)cc12 | CC(=O)Nc1cccc2[c]cc(OC(C)=O)cc12 + [H] | 113.5 |
| H | 1-acetamidonaphthalene (CC(=O)Nc1cccc2ccccc12) | CC(=O)Nc1cccc2[c]cccc12 + [H] | 113.1 |
| methoxy | COc1ccc2cccc(NC(C)=O)c2c1 | COc1c[c]c2cccc(NC(C)=O)c2c1 + [H] | 113.3 |
| trifluoromethyl | CC(=O)Nc1cccc2ccc(C(F)(F)F)cc12 | CC(=O)Nc1cccc2[c]cc(C(F)(F)F)cc12 + [H] | 113.7 |
| chloro | CC(=O)Nc1cccc2ccc(Cl)cc12 | CC(=O)Nc1cccc2[c]cc(Cl)cc12 + [H] | 113.3 |

**Hydrolysis of the C(=O)-O bond with O**

| substituent | molecule | product | reaction enthalpy (kcal/mol) |
| --- | --- | --- | --- |
| phenyl | O=C(NCc1ccccc1)OCC(F)(F)F | O=C(O)NCc1ccccc1 + OCC(F)(F)F | 1.8 |
| nitro | O=C(NC[N+](=O)[O-])OCC(F)(F)F | O=C(O)NC[N+](=O)[O-] + OCC(F)(F)F | 1.2 |
| amino | NCNC(=O)OCC(F)(F)F | NCNC(=O)O + OCC(F)(F)F | 1.7 |
| fluoro | O=C(NCF)OCC(F)(F)F | O=C(O)NCF + OCC(F)(F)F | 1.3 |
| ethyl | CCCNC(=O)OCC(F)(F)F | CCCNC(=O)O + OCC(F)(F)F | 1.8 |
| vinyl | C=CCNC(=O)OCC(F)(F)F | C=CCNC(=O)O + OCC(F)(F)F | 1.6 |
| benzyl | O=C(NCCc1ccccc1)OCC(F)(F)F | O=C(O)NCCc1ccccc1 + OCC(F)(F)F | 2.4 |
| methylsulfonyl | CS(=O)(=O)CNC(=O)OCC(F)(F)F | CS(=O)(=O)CNC(=O)O + OCC(F)(F)F | 1.6 |
| chloro | O=C(NCCl)OCC(F)(F)F | O=C(O)NCCl + OCC(F)(F)F | 0.1 |
| hydroxy | O=C(NCO)OCC(F)(F)F | O=C(O)NCO + OCC(F)(F)F | 1.2 |
| methylthio | CSCNC(=O)OCC(F)(F)F | CSCNC(=O)O + OCC(F)(F)F | 1.9 |
| formyl | O=CCNC(=O)OCC(F)(F)F | O=CCNC(=O)O + OCC(F)(F)F | 1.4 |

**Proton affinity**

| substituent | molecule | product | proton affinity (kcal/mol) |
| --- | --- | --- | --- |
| ethynyl | C#Cc1ccc(C#C)nn1 | C#Cc1ccc(C#C)[nH+]n1 | 219.4 |
| amino | C#Cc1ccc(N)nn1 | C#Cc1ccc(N)[nH+]n1 | 224.5 |
| benzyl | C#Cc1ccc(Cc2ccccc2)nn1 | C#Cc1ccc(Cc2ccccc2)[nH+]n1 | 228.3 |
| H | C#Cc1cccnn1 | C#Cc1ccc[nH+]n1 | 217.9 |
| chloro | C#Cc1ccc(Cl)nn1 | C#Cc1ccc(Cl)[nH+]n1 | 213.2 |
| carbamoyl | C#Cc1ccc(C(N)=O)nn1 | C#Cc1ccc(C(N)=O)[nH+]n1 | 214.3 |
| cyano | C#Cc1ccc(C#N)nn1 | C#Cc1ccc(C#N)[nH+]n1 | 204.9 |
| formyl | C#Cc1ccc(C=O)nn1 | C#Cc1ccc(C=O)[nH+]n1 | 212.3 |
| acetyl | C#Cc1ccc(C(C)=O)nn1 | C#Cc1ccc(C(C)=O)[nH+]n1 | 216.6 |
| methyl | C#Cc1ccc(C)nn1 | C#Cc1ccc(C)[nH+]n1 | 222.9 |
| methoxy | C#Cc1ccc(OC)nn1 | C#Cc1ccc(OC)[nH+]n1 | 219.7 |
| phenyl | C#Cc1ccc(-c2ccccc2)nn1 | C#Cc1ccc(-c2ccccc2)[nH+]n1 | 226.0 |